## Effects of one substituent (computed, isolated molecules, 298.15 K, from a machine-learned potential, ±0.6 kcal/mol)

### Bond dissociation enthalpy

substituent,molecule,product,bond dissociation enthalpy (kcal/mol)
H,CC(=O)OCCc1ccc(N)cc1,[CH2]C(=O)OCCc1ccc(N)cc1 + [H],98.5
cyanomethyl,CC(=O)OC(CC#N)Cc1ccc(N)cc1,[CH2]C(=O)OC(CC#N)Cc1ccc(N)cc1 + [H],98.6
methylthio,CSC(Cc1ccc(N)cc1)OC(C)=O,[CH2]C(=O)OC(Cc1ccc(N)cc1)SC + [H],99.3
propynyl,CC#CC(Cc1ccc(N)cc1)OC(C)=O,[CH2]C(=O)OC(C#CC)Cc1ccc(N)cc1 + [H],98.5
ethynyl,C#CC(Cc1ccc(N)cc1)OC(C)=O,C#CC(Cc1ccc(N)cc1)OC([CH2])=O + [H],98.6
aminomethyl,CC(=O)OC(CN)Cc1ccc(N)cc1,[CH2]C(=O)OC(CN)Cc1ccc(N)cc1 + [H],98.8

substituent,molecule,product,bond dissociation enthalpy (kcal/mol)
formyl,CS(=O)(=O)c1ccc(C=O)cc1,CS(=O)(=O)c1[c]cc(C=O)cc1 + [H],114.4
amino,CS(=O)(=O)c1ccc(N)cc1,CS(=O)(=O)c1[c]cc(N)cc1 + [H],114.4
ethyl,CCc1ccc(S(C)(=O)=O)cc1,CCc1c[c]c(S(C)(=O)=O)cc1 + [H],114.3
methylsulfonyl,CS(=O)(=O)c1ccc(S(C)(=O)=O)cc1,CS(=O)(=O)c1[c]cc(S(C)(=O)=O)cc1 + [H],114.8
carboxy,CS(=O)(=O)c1ccc(C(=O)O)cc1,CS(=O)(=O)c1[c]cc(C(=O)O)cc1 + [H],114.7
silyl,CS(=O)(=O)c1ccc([SiH3])cc1,CS(=O)(=O)c1[c]cc([SiH3])cc1 + [H],114.1
carbamoyl,CS(=O)(=O)c1ccc(C(N)=O)cc1,CS(=O)(=O)c1[c]cc(C(N)=O)cc1 + [H],114.4
methoxy,COc1ccc(S(C)(=O)=O)cc1,COc1c[c]c(S(C)(=O)=O)cc1 + [H],114.3

### Deprotonation enthalpy

substituent,molecule,product,deprotonation enthalpy (kcal/mol)
formyl,CC(=O)c1cccc(OCC=O)c1,CC(=O)c1cccc(O[CH-]C=O)c1,349.6
acetyl,CC(=O)COc1cccc(C(C)=O)c1,CC(=O)[CH-]Oc1cccc(C(C)=O)c1,351.2
carboxy,CC(=O)c1cccc(OCC(=O)O)c1,CC(=O)c1cccc(O[CH-]C(=O)O)c1,354.3
carbamoyl,CC(=O)c1cccc(OCC(N)=O)c1,CC(=O)c1cccc(O[CH-]C(N)=O)c1,364.1
methoxycarbonyl,COC(=O)COc1cccc(C(C)=O)c1,COC(=O)[CH-]Oc1cccc(C(C)=O)c1,359.1
cyano,CC(=O)c1cccc(OCC#N)c1,CC(=O)c1cccc(O[CH-]C#N)c1,357.8
methylsulfonyl,CC(=O)c1cccc(OCS(C)(=O)=O)c1,CC(=O)c1cccc(O[CH-]S(C)(=O)=O)c1,353.9
nitro,CC(=O)c1cccc(OC[N+](=O)[O-])c1,CC(=O)c1cccc(O[CH-][N+](=O)[O-])c1,344.0